**Enthalpies of isomers (computed, isolated molecules, 298.15 K)**

**C16H26N2SSi (±0.3 kcal/mol)**

isomer: ΔH relative to the lowest isomer listed (kcal/mol)
C[Si](C)(C)c1cc(SC[C@@H]2CC[C@@H]3CC[C@@H]3C2)ncn1: 0.1
C[Si](C)(C)c1cc(SC[C@@H]2CC[C@@H]3CC[C@H]3C2)ncn1: 6.8
C[Si](C)(C)c1cc(SC[C@@H]2CC[C@H]3CC[C@H]3C2)ncn1: 0.0
C[Si](C)(C)c1cc(SC[C@@H]2CC[C@H]3CC[C@@H]3C2)ncn1: 5.1

**C5H9OP (±0.17 kcal/mol)**

C=C[P@@H]C[C@@H]1CO1: 0.0
C=C[P@@H]C[C@H]1CO1: 0.1

**C6H12O3Si (±0.2 kcal/mol)**

COC/C(O)=C/C(=O)C[SiH3]: 0.0
COC/C(O)=C\C(=O)C[SiH3]: 6.2

**C7H8N2O2 (±0.2 kcal/mol)**

CC(=O)C[C@@H]1NC(=O)[C@@H]1C#N: 0.0
CC(=O)C[C@@H]1NC(=O)[C@H]1C#N: 0.9

**C8H14O4S2 (±0.2 kcal/mol)**

C=C[C@@H](OC/C=C/S(C)(=O)=O)[S@](C)=O: 0.0
C=C[C@@H](OC/C=C\S(C)(=O)=O)[S@@](C)=O: 2.3
C=C[C@@H](OC/C=C\S(C)(=O)=O)[S@](C)=O: 1.1
C=C[C@@H](OC/C=C/S(C)(=O)=O)[S@@](C)=O: 0.9

**C7H11FO2 (±0.2 kcal/mol)**

CC(=O)[C@@H]1CCC[C@H](F)O1: 2.2
CC(=O)[C@@H]1CCC[C@@H](F)O1: 0.0

**C15H19N5O3 (±1 kcal/mol)**

C#CN1CCCC[C@@H]1C(=O)N(C=C)c1cc(/C=N\O)[nH]c1NO: 111.2
NCN(Cn1nnc2c(C=O)cccc21)[C@@H]1CC[C@@H](C(=O)O)C1: 0.0

**C10H20O (±0.5 kcal/mol)**

CC(C)(C)[C@@H]1CCC[C@H]1CO: 6.3
CC(=O)CCCCC(C)(C)C: 1.7
CC(=O)C[C@@H](C)CC(C)(C)C: 2.1
CC(C)(C)[C@@H]1CCCC[C@@H]1O: 1.2
CC(C)[C@@H]1CO[C@H](C(C)C)C1: 8.8
CC(C)(C)CC(=O)C(C)(C)C: 0.0
CC[C@H]1CC[C@H](COC)CC1: 12.5
CO[C@@H]1CCCC[C@H]1C(C)C: 11.6